Geometry, computed (gas phase, Å, at the energy minimum)

10
C2H5BrFN
H 0.8404 -1.2965 -0.9135
C -0.5636 -0.0829 0.1540
F -0.7512 0.3063 1.4907
H 0.1868 1.6407 -0.5559
H 0.7194 -1.6616 0.8323
H -1.4517 1.5068 -0.7007
Br 2.2803 0.2119 0.4237
N -0.5776 1.0052 -0.7393
C 0.7152 -0.8814 0.0801
H -1.3981 -0.7485 -0.0715
SMILES: N[C@H](F)CBr

23
C6H15NS
H -1.6331 1.7590 -0.6802
H 1.7532 -0.4591 -0.7600
C -0.6585 -1.5398 -1.0039
H -0.6006 1.0654 -1.9324
C -2.0358 -0.4977 0.7886
H 0.5311 -0.5337 1.3037
H -2.9615 -0.7953 0.2951
H -1.5778 -1.9177 -1.4524
C -1.3866 0.8396 -1.2142
H 0.0991 1.1535 1.0149
H 0.0561 -1.3811 -1.8121
C 0.3135 0.2028 0.5168
H 3.3703 1.2101 -0.4306
H -2.2757 0.5177 -1.7583
H 2.2730 2.0010 0.7024
H -0.2667 -2.3118 -0.3388
H -2.2392 0.4032 1.3699
N 1.4587 0.4196 -0.3539
C -0.9377 -0.2461 -0.2412
H 2.4782 0.2677 2.5753
H -1.7514 -1.2917 1.4807
S 3.4148 0.0940 1.6372
C 2.5767 1.0405 0.2934
SMILES: CC(C)(C)CNCS

33
C9H17FN4OS
H 0.8079 -4.5896 3.5686
H 0.5764 -2.5310 -1.0080
C -1.0926 4.2164 -1.7504
N 0.8985 -3.6892 3.1388
H 0.8457 -0.5613 3.3051
H 0.3409 2.8063 -2.1190
H -0.9185 -0.2738 1.4711
H -1.2313 -1.3933 -0.6118
C -1.3234 -0.3069 -0.5924
H -2.4268 1.9399 -1.8407
N 1.4482 -1.3123 0.5222
C 1.1322 -3.4236 1.8350
C 1.1706 -2.0585 1.6622
H -2.3797 -0.0675 -0.4662
H 1.4015 0.5899 1.3640
H 1.7705 -1.3298 -1.5225
N -0.5682 2.8552 -1.6761
H -0.6005 2.1240 0.0133
H -2.0133 4.2713 -1.1717
H 2.2900 -2.7924 -0.6805
C -0.5461 0.2591 0.5922
C -1.4526 1.8986 -2.3294
C 1.5135 -2.0314 -0.7327
H 1.3503 0.5347 -0.3896
N 0.7537 -2.5656 3.8580
C 0.9705 0.0571 0.5144
H -1.5955 2.1165 -3.3933
H -1.3092 4.5373 -2.7747
O -0.8363 1.6198 0.8185
S -0.8295 0.2137 -2.2592
F 1.3084 -4.4333 0.9869
C 0.9192 -1.5838 2.9777
H -0.3745 4.9035 -1.3099
SMILES: CNCSC[C@H](O)CN(C)c1cn[nH]c1F